Computed conformers (isolated molecules, atoms numbered as in the SMILES, hydrogens last, machine-learned potential, ±0.1 kcal/mol):

CP(C)/C=N\OC(=O)CC(=O)O

conformer,shape,energy above the lowest (kcal/mol)
1,C1-P2-C4-N5 -57°; C4-N5-O6-C7 166°; N5-O6-C7-O8 178°; O6-C7-C9-C10 -65°; C7-C9-C10-O11 -16°,0.00
2,C1-P2-C4-N5 60°; C4-N5-O6-C7 -179°; N5-O6-C7-O8 179°; O6-C7-C9-C10 180°; C7-C9-C10-O11 -179°; hydrogen bond O12-H···O8 1.73 Å,0.61
3,C1-P2-C4-N5 -68°; C4-N5-O6-C7 -172°; N5-O6-C7-O8 0°; O6-C7-C9-C10 -23°; C7-C9-C10-O11 102°,0.77
4,C1-P2-C4-N5 167°; C4-N5-O6-C7 176°; N5-O6-C7-O8 0°; O6-C7-C9-C10 -179°; C7-C9-C10-O11 180°; hydrogen bond O12-H···O8 1.75 Å,1.05
5,C1-P2-C4-N5 163°; C4-N5-O6-C7 180°; N5-O6-C7-O8 179°; O6-C7-C9-C10 -179°; C7-C9-C10-O11 -100°,1.15

CP(C)/C=N\OC(=O)CC(F)(F)F

conformer,shape,energy above the lowest (kcal/mol)
1,C1-P2-C4-N5 163°; C4-N5-O6-C7 179°; N5-O6-C7-O8 179°; O6-C7-C9-C10 -180°; C7-C9-C10-F11 -61°,0.00
2,C1-P2-C4-N5 -68°; C4-N5-O6-C7 -176°; N5-O6-C7-O8 1°; O6-C7-C9-C10 88°; C7-C9-C10-F11 178°,0.29
3,C1-P2-C4-N5 58°; C4-N5-O6-C7 -170°; N5-O6-C7-O8 -176°; O6-C7-C9-C10 90°; C7-C9-C10-F11 62°,0.76

CP(C)/C=N/OC(=O)CC(N)=O

conformer,shape,energy above the lowest (kcal/mol)
1,C1-P2-C4-N5 122°; C4-N5-O6-C7 174°; N5-O6-C7-O8 -3°; O6-C7-C9-C10 145°; C7-C9-C10-N11 33°; hydrogen bond N11-H···O8 2.01 Å,0.00
2,C1-P2-C4-N5 -18°; C4-N5-O6-C7 -177°; N5-O6-C7-O8 -1°; O6-C7-C9-C10 144°; C7-C9-C10-N11 33°; hydrogen bond N11-H···O8 2.01 Å,0.07
3,C1-P2-C4-N5 123°; C4-N5-O6-C7 -179°; N5-O6-C7-O8 -180°; O6-C7-C9-C10 178°; C7-C9-C10-N11 0°; hydrogen bond N11-H···O8 1.94 Å,0.70
4,C1-P2-C4-N5 -15°; C4-N5-O6-C7 -167°; N5-O6-C7-O8 174°; O6-C7-C9-C10 79°; C7-C9-C10-N11 41°,1.14

CP(C)/C=N/OC(=O)COc1ccccc1

conformer,shape,energy above the lowest (kcal/mol)
1,C1-P2-C4-N5 -19°; C4-N5-O6-C7 -170°; N5-O6-C7-O8 -2°; O6-C7-C9-O10 -22°; C7-C9-O10-C11 -67°,0.00
2,C1-P2-C4-N5 122°; C4-N5-O6-C7 178°; N5-O6-C7-O8 3°; O6-C7-C9-O10 24°; C7-C9-O10-C11 69°,0.03
3,C1-P2-C4-N5 -120°; C4-N5-O6-C7 179°; N5-O6-C7-O8 1°; O6-C7-C9-O10 19°; C7-C9-O10-C11 71°,0.14
4,C1-P2-C4-N5 -21°; C4-N5-O6-C7 164°; N5-O6-C7-O8 -1°; O6-C7-C9-O10 11°; C7-C9-O10-C11 71°,0.27
5,C1-P2-C4-N5 -121°; C4-N5-O6-C7 -173°; N5-O6-C7-O8 0°; O6-C7-C9-O10 174°; C7-C9-O10-C11 -76°,0.72

CP(C)/C=N/OC(=O)C[S@@](C)=O

conformer,shape,energy above the lowest (kcal/mol)
1,C1-P2-C4-N5 -121°; C4-N5-O6-C7 -174°; N5-O6-C7-O8 177°; O6-C7-C9-S10 77°; C7-C9-S10-C11 77°,0.00
2,C1-P2-C4-N5 121°; C4-N5-O6-C7 -176°; N5-O6-C7-O8 176°; O6-C7-C9-S10 76°; C7-C9-S10-C11 76°,0.19
3,C1-P2-C4-N5 20°; C4-N5-O6-C7 -176°; N5-O6-C7-O8 3°; O6-C7-C9-S10 102°; C7-C9-S10-C11 76°,0.43
4,C1-P2-C4-N5 17°; C4-N5-O6-C7 -165°; N5-O6-C7-O8 2°; O6-C7-C9-S10 -93°; C7-C9-S10-C11 -63°,0.65

CP(C)/C=N\OC(=O)C[S@@](C)=O

conformer,shape,energy above the lowest (kcal/mol)
1,C1-P2-C4-N5 70°; C4-N5-O6-C7 -172°; N5-O6-C7-O8 3°; O6-C7-C9-S10 -92°; C7-C9-S10-C11 -59°,0.00
2,C1-P2-C4-N5 -68°; C4-N5-O6-C7 171°; N5-O6-C7-O8 -4°; O6-C7-C9-S10 96°; C7-C9-S10-C11 178°,1.57
3,C1-P2-C4-N5 62°; C4-N5-O6-C7 -178°; N5-O6-C7-O8 177°; O6-C7-C9-S10 81°; C7-C9-S10-C11 74°,1.64
4,C1-P2-C4-N5 -163°; C4-N5-O6-C7 -178°; N5-O6-C7-O8 -178°; O6-C7-C9-S10 170°; C7-C9-S10-C11 72°,1.93
5,C1-P2-C4-N5 174°; C4-N5-O6-C7 -168°; N5-O6-C7-O8 6°; O6-C7-C9-S10 -34°; C7-C9-S10-C11 -173°,2.15